## Conformers (computed, gas phase, atoms numbered as in the SMILES, hydrogens last, machine-learned potential, ±0.1 kcal/mol)

### CS(=O)(=O)C/C=C\CC(=O)O

{"conformer": "1", "shape": "C1-S2-C5-C6 54°; S2-C5-C6-C7 86°; C6-C7-C8-C9 -125°; C7-C8-C9-O10 -99°; C8-C9-O11-H21 2°; hydrogen bond O11-H···O4 1.80 Å", "relative_energy_kcal_per_mol": 0.00}
{"conformer": "2", "shape": "C1-S2-C5-C6 177°; S2-C5-C6-C7 90°; C6-C7-C8-C9 -125°; C7-C8-C9-O10 -104°; C8-C9-O11-H21 1°; hydrogen bond O11-H···O4 1.82 Å", "relative_energy_kcal_per_mol": 0.57}
{"conformer": "3", "shape": "C1-S2-C5-C6 -65°; S2-C5-C6-C7 135°; C6-C7-C8-C9 -81°; C7-C8-C9-O10 31°; C8-C9-O11-H21 -177°", "relative_energy_kcal_per_mol": 0.61}
{"conformer": "4", "shape": "C1-S2-C5-C6 -63°; S2-C5-C6-C7 123°; C6-C7-C8-C9 -114°; C7-C8-C9-O10 -88°; C8-C9-O11-H21 -178°", "relative_energy_kcal_per_mol": 1.42}

### CS(=O)(=O)C/C=C/CN

{"conformer": "1", "shape": "C1-S2-C5-C6 -66°; S2-C5-C6-C7 115°; C6-C7-C8-N9 123°; C7-C8-N9-H19 -72°", "relative_energy_kcal_per_mol": 0.00}
{"conformer": "2", "shape": "C1-S2-C5-C6 65°; S2-C5-C6-C7 -117°; C6-C7-C8-N9 123°; C7-C8-N9-H19 174°", "relative_energy_kcal_per_mol": 0.06}
{"conformer": "3", "shape": "C1-S2-C5-C6 66°; S2-C5-C6-C7 -118°; C6-C7-C8-N9 -1°; C7-C8-N9-H19 -59°", "relative_energy_kcal_per_mol": 0.13}
{"conformer": "4", "shape": "C1-S2-C5-C6 65°; S2-C5-C6-C7 -119°; C6-C7-C8-N9 116°; C7-C8-N9-H19 -54°", "relative_energy_kcal_per_mol": 0.45}
{"conformer": "5", "shape": "C1-S2-C5-C6 55°; S2-C5-C6-C7 89°; C6-C7-C8-N9 -5°; C7-C8-N9-H19 171°", "relative_energy_kcal_per_mol": 0.94}

### CS(=O)(=O)C/C=C\CN

{"conformer": "1", "shape": "C1-S2-C5-C6 -55°; S2-C5-C6-C7 -84°; C6-C7-C8-N9 113°; C7-C8-N9-H19 169°; hydrogen bond N9-H···O4 2.28 Å", "relative_energy_kcal_per_mol": 0.00}
{"conformer": "2", "shape": "C1-S2-C5-C6 58°; S2-C5-C6-C7 87°; C6-C7-C8-N9 -107°; C7-C8-N9-H19 -57°; hydrogen bond N9-H···O4 2.26 Å", "relative_energy_kcal_per_mol": 0.49}
{"conformer": "3", "shape": "C1-S2-C5-C6 177°; S2-C5-C6-C7 99°; C6-C7-C8-N9 -10°; C7-C8-N9-H19 178°; hydrogen bond N9-H···O4 2.17 Å", "relative_energy_kcal_per_mol": 0.64}
{"conformer": "4", "shape": "C1-S2-C5-C6 178°; S2-C5-C6-C7 89°; C6-C7-C8-N9 -113°; C7-C8-N9-H19 -173°", "relative_energy_kcal_per_mol": 0.85}
{"conformer": "5", "shape": "C1-S2-C5-C6 -64°; S2-C5-C6-C7 125°; C6-C7-C8-N9 -70°; C7-C8-N9-H19 -175°", "relative_energy_kcal_per_mol": 1.07}

### CS(=O)(=O)C/C=C/CO

{"conformer": "1", "shape": "C1-S2-C5-C6 65°; S2-C5-C6-C7 -118°; C6-C7-C8-O9 121°; C7-C8-O9-H19 -60°", "relative_energy_kcal_per_mol": 0.00}
{"conformer": "2", "shape": "C1-S2-C5-C6 -68°; S2-C5-C6-C7 117°; C6-C7-C8-O9 122°; C7-C8-O9-H19 -64°", "relative_energy_kcal_per_mol": 0.10}
{"conformer": "3", "shape": "C1-S2-C5-C6 -64°; S2-C5-C6-C7 117°; C6-C7-C8-O9 123°; C7-C8-O9-H19 171°", "relative_energy_kcal_per_mol": 0.39}
{"conformer": "4", "shape": "C1-S2-C5-C6 174°; S2-C5-C6-C7 103°; C6-C7-C8-O9 5°; C7-C8-O9-H19 64°", "relative_energy_kcal_per_mol": 0.87}
{"conformer": "5", "shape": "C1-S2-C5-C6 -65°; S2-C5-C6-C7 117°; C6-C7-C8-O9 -125°; C7-C8-O9-H19 -172°", "relative_energy_kcal_per_mol": 0.87}

### CS(=O)(=O)C/C=C/F

{"conformer": "1", "shape": "C1-S2-C5-C6 -64°; S2-C5-C6-C7 119°", "relative_energy_kcal_per_mol": 0.00}
{"conformer": "2", "shape": "C1-S2-C5-C6 57°; S2-C5-C6-C7 87°", "relative_energy_kcal_per_mol": 0.89}
{"conformer": "3", "shape": "C1-S2-C5-C6 -175°; S2-C5-C6-C7 -106°", "relative_energy_kcal_per_mol": 1.16}
{"conformer": "4", "shape": "C1-S2-C5-C6 180°; S2-C5-C6-C7 -1°", "relative_energy_kcal_per_mol": 3.42}

### CS(=O)(=O)C/C=C\F

{"conformer": "1", "shape": "C1-S2-C5-C6 -65°; S2-C5-C6-C7 112°", "relative_energy_kcal_per_mol": 0.00}
{"conformer": "2", "shape": "C1-S2-C5-C6 177°; S2-C5-C6-C7 117°", "relative_energy_kcal_per_mol": 1.64}
{"conformer": "3", "shape": "C1-S2-C5-C6 62°; S2-C5-C6-C7 100°", "relative_energy_kcal_per_mol": 2.22}
{"conformer": "4", "shape": "C1-S2-C5-C6 -180°; S2-C5-C6-C7 0°", "relative_energy_kcal_per_mol": 7.79}